## Conformers (calculated, isolated molecules, atoms numbered as in the SMILES, hydrogens last, from a machine-learned potential, ±0.1 kcal/mol)

### CS(=O)(=O)[C@]1(Nc2cnc(CN)c(NO)c2)CC[C@H]2CCC[C@H]2C1

| conformer | shape | relative energy (kcal/mol) |
| --- | --- | --- |
| 1 | C1-S2-C5-N6 79°; S2-C5-N6-C7 -64°; C5-N6-C7-C8 -71°; N9-C10-C11-N12 -122°; C10-C11-N12-H32 -176°; S2 on C5 axial; N6 on C5 equatorial; C20 on C19 axial; C22 on C23 equatorial; hydrogen bond N14-H···N12 2.11 Å | 0.00 |
| 2 | C1-S2-C5-N6 64°; S2-C5-N6-C7 176°; C5-N6-C7-C8 -109°; N9-C10-C11-N12 -122°; C10-C11-N12-H32 -176°; hydrogen bond N6-H···O3 2.28 Å; hydrogen bond N14-H···N12 2.11 Å | 0.84 |
| 3 | C1-S2-C5-N6 -71°; S2-C5-N6-C7 -169°; C5-N6-C7-C8 170°; N9-C10-C11-N12 -122°; C10-C11-N12-H32 -176°; hydrogen bond N6-H···O4 2.13 Å; hydrogen bond N14-H···N12 2.11 Å | 2.37 |
| 4 | C1-S2-C5-N6 74°; S2-C5-N6-C7 -63°; C5-N6-C7-C8 -67°; N9-C10-C11-N12 -122°; C10-C11-N12-H32 67°; hydrogen bond N14-H···N12 2.12 Å | 4.45 |
| 5 | C1-S2-C5-N6 179°; S2-C5-N6-C7 -88°; C5-N6-C7-C8 14°; N9-C10-C11-N12 121°; C10-C11-N12-H32 177°; hydrogen bond N14-H···N12 2.12 Å | 5.37 |

### CS(=O)(=O)[C@]1(Nc2cnc(CN)c(NO)c2)CC[C@H]2CCC[C@@H]2C1

| conformer | shape | relative energy (kcal/mol) |
| --- | --- | --- |
| 1 | C1-S2-C5-N6 50°; S2-C5-N6-C7 100°; C5-N6-C7-C8 134°; N9-C10-C11-N12 -123°; C10-C11-N12-H32 66°; S2 on C5 equatorial; N6 on C5 axial; C20 on C19 equatorial; C22 on C23 equatorial; hydrogen bond N14-H···N12 2.11 Å | 0.00 |
| 2 | C1-S2-C5-N6 78°; S2-C5-N6-C7 -65°; C5-N6-C7-C8 -74°; N9-C10-C11-N12 138°; C10-C11-N12-H32 -53°; S2 on C5 equatorial; N6 on C5 axial; C20 on C19 equatorial; C22 on C23 equatorial; hydrogen bond O15-H···N12 1.87 Å | 2.62 |
| 3 | C1-S2-C5-N6 49°; S2-C5-N6-C7 100°; C5-N6-C7-C8 129°; N9-C10-C11-N12 -110°; C10-C11-N12-H32 61°; S2 on C5 equatorial; N6 on C5 axial; C20 on C19 equatorial; C22 on C23 equatorial; hydrogen bond O15-H···N12 1.85 Å | 4.42 |
| 4 | C1-S2-C5-N6 -49°; S2-C5-N6-C7 -102°; C5-N6-C7-C8 54°; N9-C10-C11-N12 -139°; C10-C11-N12-H32 170°; S2 on C5 equatorial; N6 on C5 axial; C20 on C19 equatorial; C22 on C23 equatorial; hydrogen bond O15-H···N12 1.86 Å | 4.50 |
| 5 | C1-S2-C5-N6 -62°; S2-C5-N6-C7 -176°; C5-N6-C7-C8 -21°; N9-C10-C11-N12 -123°; C10-C11-N12-H32 67°; hydrogen bond N6-H···O4 2.24 Å; hydrogen bond N14-H···N12 2.12 Å | 7.31 |

### CS(=O)(=O)[C@]1(Nc2cnc(CN)c(NO)c2)CC[C@@H]2CCC[C@@H]2C1

| conformer | shape | relative energy (kcal/mol) |
| --- | --- | --- |
| 1 | C1-S2-C5-N6 -54°; S2-C5-N6-C7 -102°; C5-N6-C7-C8 -131°; N9-C10-C11-N12 -122°; C10-C11-N12-H32 65°; hydrogen bond N14-H···N12 2.11 Å | 0.00 |
| 2 | C1-S2-C5-N6 77°; S2-C5-N6-C7 -64°; C5-N6-C7-C8 -70°; N9-C10-C11-N12 -105°; C10-C11-N12-H32 61°; S2 on C5 equatorial; N6 on C5 axial; C20 on C19 axial; C22 on C23 equatorial | 1.04 |
| 3 | C1-S2-C5-N6 59°; S2-C5-N6-C7 -74°; C5-N6-C7-C8 158°; N9-C10-C11-N12 134°; C10-C11-N12-H32 -179°; hydrogen bond N14-H···N12 2.17 Å | 3.54 |
| 4 | C1-S2-C5-N6 -64°; S2-C5-N6-C7 175°; C5-N6-C7-C8 -87°; N9-C10-C11-N12 -15°; C10-C11-N12-H32 30° | 4.93 |
| 5 | C1-S2-C5-N6 59°; S2-C5-N6-C7 172°; C5-N6-C7-C8 87°; N9-C10-C11-N12 -132°; C10-C11-N12-H32 178°; hydrogen bond N6-H···O4 2.30 Å; hydrogen bond N14-H···N12 2.20 Å | 5.04 |

### CS(=O)(=O)[C@]1(Nc2nnon2)Cc2nc(/C=N/C3CC3)sc2O1

| conformer | shape | relative energy (kcal/mol) |
| --- | --- | --- |
| 1 | C1-S2-C5-N6 -73°; S2-C5-N6-C7 -174°; C5-N6-C7-N8 -21°; N14-C15-C16-N17 -179°; C16-N17-C18-C19 -147°; hydrogen bond N6-H···O4 2.22 Å | 0.00 |
| 2 | C1-S2-C5-N6 -167°; S2-C5-N6-C7 -70°; C5-N6-C7-N8 -42°; N14-C15-C16-N17 -179°; C16-N17-C18-C19 -147° | 1.39 |
| 3 | C1-S2-C5-N6 69°; S2-C5-N6-C7 175°; C5-N6-C7-N8 -163°; N14-C15-C16-N17 179°; C16-N17-C18-C19 -21°; hydrogen bond N6-H···O4 2.26 Å | 3.24 |
| 4 | C1-S2-C5-N6 66°; S2-C5-N6-C7 -77°; C5-N6-C7-N8 -25°; N14-C15-C16-N17 180°; C16-N17-C18-C19 -147° | 4.00 |

### CS(=O)(=O)[C@]1(Nc2nnon2)Cc2nc(/C=N\C3CC3)sc2O1

| conformer | shape | relative energy (kcal/mol) |
| --- | --- | --- |
| 1 | C1-S2-C5-N6 -156°; S2-C5-N6-C7 177°; C5-N6-C7-N8 -168°; N14-C15-C16-N17 0°; C16-N17-C18-C19 147°; hydrogen bond N6-H···O3 2.17 Å | 0.00 |
| 2 | C1-S2-C5-N6 -156°; S2-C5-N6-C7 176°; C5-N6-C7-N8 -166°; N14-C15-C16-N17 173°; C16-N17-C18-C19 113°; hydrogen bond N6-H···O3 2.17 Å | 0.72 |
| 3 | C1-S2-C5-N6 -72°; S2-C5-N6-C7 -177°; C5-N6-C7-N8 166°; N14-C15-C16-N17 0°; C16-N17-C18-C19 -147°; hydrogen bond N6-H···O4 2.25 Å | 0.87 |
| 4 | C1-S2-C5-N6 -72°; S2-C5-N6-C7 -177°; C5-N6-C7-N8 166°; N14-C15-C16-N17 -173°; C16-N17-C18-C19 179°; hydrogen bond N6-H···O4 2.25 Å | 1.59 |
| 5 | C1-S2-C5-N6 -156°; S2-C5-N6-C7 173°; C5-N6-C7-N8 18°; N14-C15-C16-N17 -172°; C16-N17-C18-C19 -119°; hydrogen bond N6-H···O3 2.15 Å | 1.84 |

### CS(=O)(=O)[C@]1(O)[C@H]2CC[C@]21CNc1cccnc1

| conformer | shape | relative energy (kcal/mol) |
| --- | --- | --- |
| 1 | C1-S2-C5-O6 58°; S2-C5-O6-H22 75°; C9-C10-C11-N12 98°; C10-C11-N12-C13 -51°; C11-N12-C13-C14 -42° | 0.00 |
| 2 | C1-S2-C5-O6 -68°; S2-C5-O6-H22 -54°; C9-C10-C11-N12 76°; C10-C11-N12-C13 -175°; C11-N12-C13-C14 -21° | 0.60 |
| 3 | C1-S2-C5-O6 54°; S2-C5-O6-H22 73°; C9-C10-C11-N12 88°; C10-C11-N12-C13 -172°; C11-N12-C13-C14 21°; hydrogen bond N12-H···O3 2.24 Å | 1.56 |
| 4 | C1-S2-C5-O6 58°; S2-C5-O6-H22 66°; C9-C10-C11-N12 -47°; C10-C11-N12-C13 -61°; C11-N12-C13-C14 154° | 1.82 |
| 5 | C1-S2-C5-O6 -57°; S2-C5-O6-H22 -62°; C9-C10-C11-N12 107°; C10-C11-N12-C13 -84°; C11-N12-C13-C14 -162° | 2.65 |